Isomers (computed, gas phase, 298.15 K, ±1.2 kJ/mol):

**C7H9N3O5S**

isomer: enthalpy above the lowest of these (kJ/mol)
O=[N+]([O-])[C@@H]1CNC[C@H]1S(=O)(=O)c1ccon1: 0
O=[N+]([O-])[C@@H]1CNC[C@@H]1S(=O)(=O)c1ccon1: 17

**C12H23N7O3**

CC(=O)NC[C@@H]1O[C@@H](N[C@@H](C)n2ncnn2)C[C@@H](C)[C@@H]1NO: 0
CC(=O)NC[C@@H]1O[C@@H](N[C@H](C)n2ncnn2)C[C@@H](C)[C@@H]1NO: 6
CC(=O)NC[C@@H]1O[C@@H](N[C@@H](C)n2ncnn2)C[C@@H](C)[C@H]1NO: 7